Bonds broken and formed, computed (gas phase, 298.15 K, bond dissociation enthalpies in kJ/mol, from a machine-learned potential, ±2 kJ/mol):

Cc1ccc(C(F)(F)F)cc1 + hydrogen, [H][H] → methane, C + trifluoromethylbenzene, FC(F)(F)c1ccccc1: ΔH -41 kJ/mol
  broken: C-C in Cc1ccc(C(F)(F)F)cc1 435, H-H in hydrogen, [H][H] 435
  formed: C-H in methane, C 438, C-H in trifluoromethylbenzene, FC(F)(F)c1ccccc1 473

Cc1ccc(CO)cc1 + chlorine, ClCl → Cc1ccc(C(O)Cl)cc1 + hydrogen chloride, Cl: ΔH -138 kJ/mol
  broken: C-H in Cc1ccc(CO)cc1 349, Cl-Cl in chlorine, ClCl 242
  formed: C-Cl in Cc1ccc(C(O)Cl)cc1 298, H-Cl in hydrogen chloride, Cl 431

Cc1ccc(F)cc1 + hydrogen, [H][H] → methane, C + fluorobenzene, Fc1ccccc1: ΔH -45 kJ/mol
  broken: C-C in Cc1ccc(F)cc1 434, H-H in hydrogen, [H][H] 435
  formed: C-H in methane, C 438, C-H in fluorobenzene, Fc1ccccc1 476

FC(F)(F)c1ccc(Br)cc1 + methane, C → Cc1ccc(Br)cc1 + fluoroform, FC(F)F: ΔH 19 kJ/mol
  broken: C-C in FC(F)(F)c1ccc(Br)cc1 462, C-H in methane, C 438
  formed: C-C in Cc1ccc(Br)cc1 435, C-H in fluoroform, FC(F)F 446